# Geometry (calculated, isolated molecules, Å, at the energy minimum)

## C=C(CO/C=C/N(C)C)Cc1ccccc1, C14H19NO

Rotational constants (GHz): 0.719, 0.290, 0.232

35
C=C(CO/C=C/N(C)C)Cc1ccccc1
H 3.960 -0.917 2.304
C -2.203 -0.176 1.348
H 1.114 -2.090 0.272
H -3.095 -1.954 2.045
H -3.540 1.489 -3.469
H 4.457 -2.708 -0.762
H 4.148 0.000 0.794
C -3.218 -0.905 1.814
C -0.870 -0.797 1.070
H -3.343 1.620 1.279
H 0.007 2.118 -0.088
C 4.146 -1.008 1.235
C -3.029 1.400 -1.389
H 5.130 -1.449 1.093
H -4.017 1.078 -1.082
H -0.668 -0.784 -0.008
C 1.824 -1.453 0.779
C -0.495 2.211 -2.176
H -4.194 -0.468 1.976
C -2.760 1.627 -2.733
O 0.121 -0.031 1.735
H -1.635 1.849 1.655
C -1.490 2.033 -3.130
H 0.494 2.526 -2.477
N 3.156 -1.870 0.634
H -1.279 2.211 -4.176
C -0.770 1.987 -0.830
C -2.334 1.292 1.030
H 3.526 -1.330 -1.391
H -0.845 -1.834 1.417
C 3.488 -2.213 -0.738
C -2.040 1.581 -0.422
H 2.740 -2.898 -1.133
H 2.096 0.259 2.020
C 1.416 -0.399 1.503

## C=C(CO/C=C\N(C)C)Cc1ccccc1, C14H19NO

Rotational constants (GHz): 0.667, 0.389, 0.284

35
C=C(CO/C=C\N(C)C)Cc1ccccc1
C 1.310 -1.607 0.673
H 1.512 3.932 1.738
N 0.951 -1.978 -1.720
C 2.072 -1.197 -2.225
H 2.983 -1.804 -2.309
C 1.057 1.917 1.316
H 1.361 -2.024 1.670
O 1.545 -0.267 0.551
C -3.380 1.554 1.396
C -2.138 2.140 1.182
H 1.439 -3.793 -2.720
C -1.543 0.357 -0.315
C -1.210 1.551 0.323
C 0.619 -3.068 -2.618
C 0.152 2.176 0.138
H -4.090 2.023 2.063
H -1.882 3.063 1.688
C 1.662 2.892 1.995
C 1.055 -2.390 -0.382
C 1.209 0.483 1.716
H 1.817 -0.817 -3.214
C -2.786 -0.232 -0.100
H 0.396 -2.664 -3.604
H -3.031 -1.160 -0.599
H -4.672 -0.095 0.919
H 0.880 -3.438 -0.178
H 2.270 -0.359 -1.565
H -0.824 -0.124 -0.967
H 1.984 0.367 2.477
C -3.707 0.363 0.754
H 2.321 2.672 2.823
H -0.264 -3.589 -2.255
H 0.613 1.755 -0.757
H 0.059 3.252 -0.008
H 0.260 0.111 2.113

## C=C(CO/C=C\N(C)C)Oc1ccccc1, C13H17NO2

Rotational constants (GHz): 0.720, 0.400, 0.301

33
C=C(CO/C=C\N(C)C)Oc1ccccc1
C -2.934 -0.072 0.018
H -4.780 -1.130 -0.279
C -0.992 -1.439 0.332
O 2.705 0.007 0.395
H 2.883 -1.842 1.148
O 0.375 -1.567 0.472
C 0.336 2.700 -2.125
C -1.757 -2.588 0.214
H 0.391 2.741 -3.211
H -0.639 2.276 -1.848
H 1.431 0.660 -3.261
H 2.406 0.081 -1.900
N 1.446 1.917 -1.619
C 2.414 -0.905 1.442
H 0.395 3.715 -1.739
H -0.773 -1.016 2.864
C -3.717 -1.217 -0.105
C 2.239 1.275 0.650
C -3.127 -2.472 -0.008
H 2.851 -0.564 2.384
C 1.690 2.090 -0.263
C -1.566 -0.176 0.235
H 2.401 1.644 1.656
H -3.388 0.906 -0.063
C 0.289 -0.853 2.762
H 1.453 3.083 0.097
H -0.938 0.699 0.335
H 0.646 -0.042 -1.832
H 0.839 -0.473 3.608
C 0.943 -1.098 1.627
H -3.729 -3.364 -0.104
C 1.483 0.576 -2.176
H -1.276 -3.552 0.292

## C=C(CO/C=C\N(C)C)[S@](C)=O, C8H15NO2S

Rotational constants (GHz): 1.431, 0.445, 0.394

27
C=C(CO/C=C\N(C)C)[S@](C)=O
H 0.333 -3.118 -1.787
H -0.508 3.916 -0.880
H -2.216 -1.050 -0.924
C -0.073 3.573 0.050
C -1.440 -3.094 0.258
H -0.563 0.952 2.076
C -0.560 0.145 -1.215
H 0.818 0.292 3.001
S 1.473 2.083 1.651
H -1.142 0.924 -1.690
H 1.120 -3.349 -0.212
N -0.510 -2.058 -0.153
O 0.790 0.360 -1.115
C 1.143 1.738 -1.141
C 0.709 2.498 0.077
C 0.636 -2.618 -0.858
C 0.478 0.637 2.028
H 0.713 2.216 -2.027
H 0.618 -0.134 1.273
H -0.266 4.124 0.961
H -2.253 -2.653 0.830
O 1.059 3.126 2.619
H 1.346 -1.834 -1.097
H -1.864 -3.637 -0.598
H -0.922 -3.809 0.894
C -1.143 -0.980 -0.789
H 2.228 1.751 -1.230

## C=C(CO/C=C/N)OC, C6H11NO2

Rotational constants (GHz): 5.163, 0.618, 0.556

20
C=C(CO/C=C/N)OC
C -1.511 -0.680 1.692
H -2.013 -0.593 2.641
H -1.729 -1.525 1.062
O -0.253 -1.018 -0.732
H -0.155 1.041 -0.641
H 2.696 -0.465 -3.913
N 1.693 -0.566 -3.859
H 1.177 0.183 0.144
C 1.211 -0.362 -2.545
C -0.628 0.220 1.261
H -0.395 2.493 3.552
C 0.099 0.157 -0.046
H -1.906 1.678 3.080
H 0.052 -2.126 -2.393
C -0.825 1.571 3.176
H 1.441 -1.475 -4.221
H 1.519 0.570 -2.096
H -0.603 0.752 3.862
O -0.229 1.343 1.913
C 0.362 -1.196 -1.937